# Bonds broken and formed, computed (isolated molecules, 298.15 K, bond dissociation enthalpies in kJ/mol, ±2 kJ/mol)

C#Cc1conc1NC + hydrogen chloride, Cl -> CNc1nocc1Cl + acetylene, C#C
Broken: C-C in C#Cc1conc1NC 623, Cl-H in hydrogen chloride, Cl 431
Formed: C-Cl in CNc1nocc1Cl 425, C-H in acetylene, C#C 557
ΔH = 1054 - 982 = 72 kJ/mol

C=CCCCNC(C)=O + chlorine, ClCl -> C=CCC(Cl)CNC(C)=O + hydrogen chloride, Cl
Broken: C-H in C=CCCCNC(C)=O 417, Cl-Cl in chlorine, ClCl 242
Formed: C-Cl in C=CCC(Cl)CNC(C)=O 364, H-Cl in hydrogen chloride, Cl 431
ΔH = 659 - 795 = -136 kJ/mol

NC=CCCl + hydrogen sulfide, S -> NC=CC(S)Cl + hydrogen, [H][H]
Broken: C-H in NC=CCCl 349, S-H in hydrogen sulfide, S 380
Formed: C-S in NC=CC(S)Cl 233, H-H in hydrogen, [H][H] 435
ΔH = 729 - 668 = 61 kJ/mol